Enthalpies of homolysis of CC#CC(C=O)CBr (computed, gas phase, 298.15 K, ±0.02 eV)

bond	radicals formed	enthalpy of homolysis (eV)
C-C	[CH3] (methyl radical) + [C]#CC(C=O)CBr	5.499
C-C	[C]#CC + O=C[CH]CBr	4.878
C-H	CC#CC([CH]Br)C=O + [H] (hydrogen atom)	4.307
C-H	[CH2]C#CC(C=O)CBr + [H] (hydrogen atom)	3.975
C-H	CC#CC([C]=O)CBr + [H] (hydrogen atom)	3.918
C-H	CC#C[C](C=O)CBr + [H] (hydrogen atom)	3.397
C-Br	[CH2]C(C#CC)C=O + [Br] (bromine atom)	3.069
C-C	CC#C[CH]C=O + [CH2]Br	3.020
C-C	CC#C[CH]CBr + [CH]=O (formyl radical)	2.961